# Geometry (computed, isolated molecules, Å, at the energy minimum)

14
C4H6N2O2
H -0.2362 -2.4700 -0.9958
C -1.2418 1.5677 1.5488
H -1.9006 0.8166 1.1107
N 0.0846 1.6548 0.9715
O 1.8234 -0.3016 -2.1105
H -1.1401 1.3777 2.6174
H -1.7151 2.5408 1.4415
C 0.2468 -1.5103 -0.9199
O 1.6631 -2.4460 -2.4210
N 1.3278 -1.3964 -1.8861
H -0.9198 -0.8535 0.6061
C -0.0907 -0.5739 -0.0290
H 1.5405 0.8761 -0.1782
C 0.5580 0.7182 0.2445
SMILES: C/N=C\C=C/[N+](=O)[O-]